## Bond strengths, computed (gas phase, 298.15 K, ±2 kJ/mol)

### NC1CCN(Cc2ccccc2)C(=O)C1

bond,radicals formed,bond dissociation enthalpy (kJ/mol)
C-H,NC1CCN(Cc2cc[c]cc2)C(=O)C1 + [H] (hydrogen atom),471.6
C-H,NC1CCN(Cc2[c]cccc2)C(=O)C1 + [H] (hydrogen atom),470.9
C-H,NC1CCN(Cc2c[c]ccc2)C(=O)C1 + [H] (hydrogen atom),470.4
N-H,[NH]C1CCN(Cc2ccccc2)C(=O)C1 + [H] (hydrogen atom),422.0
C-H,NC1[CH]CN(Cc2ccccc2)C(=O)C1 + [H] (hydrogen atom),419.6
C-C,[CH2]N1CCC(N)CC1=O + [c]1ccccc1 (phenyl radical),405.4
C-H,NC1[CH]C(=O)N(Cc2ccccc2)CC1 + [H] (hydrogen atom),397.0
C-H,N[C]1CCN(Cc2ccccc2)C(=O)C1 + [H] (hydrogen atom),382.5
C-H,NC1C[CH]N(Cc2ccccc2)C(=O)C1 + [H] (hydrogen atom),382.0
C-H,NC1CCN([CH]c2ccccc2)C(=O)C1 + [H] (hydrogen atom),368.7
C-N,[NH2] (amino radical) + O=C1C[CH]CCN1Cc1ccccc1,362.8
C-N,NC1CC[N]C(=O)C1 + [CH2]c1ccccc1 (benzyl radical),341.2

### NC1CCN(O)C(=O)C1

bond,radicals formed,bond dissociation enthalpy (kJ/mol)
N-H,[NH]C1CCN(O)C(=O)C1 + [H] (hydrogen atom),426.1
C-H,NC1[CH]CN(O)C(=O)C1 + [H] (hydrogen atom),423.4
C-H,NC1[CH]C(=O)N(O)CC1 + [H] (hydrogen atom),398.5
C-H,NC1C[CH]N(O)C(=O)C1 + [H] (hydrogen atom),384.1
C-H,N[C]1CCN(O)C(=O)C1 + [H] (hydrogen atom),382.3
C-N,[NH2] (amino radical) + O=C1C[CH]CCN1O,363.3
O-H,NC1CCN([O])C(=O)C1 + [H] (hydrogen atom),350.1
N-O,NC1CC[N]C(=O)C1 + [OH] (hydroxyl radical),300.0

### NCC1CCN(Br)C(=O)C1

bond,radicals formed,bond dissociation enthalpy (kJ/mol)
C-H,NCC1[CH]CN(Br)C(=O)C1 + [H] (hydrogen atom),420.2
N-H,[NH]CC1CCN(Br)C(=O)C1 + [H] (hydrogen atom),417.7
C-H,NC[C]1CCN(Br)C(=O)C1 + [H] (hydrogen atom),409.1
C-H,NCC1[CH]C(=O)N(Br)CC1 + [H] (hydrogen atom),395.4
C-H,NCC1C[CH]N(Br)C(=O)C1 + [H] (hydrogen atom),388.8
C-H,N[CH]C1CCN(Br)C(=O)C1 + [H] (hydrogen atom),387.9
C-N,[NH2] (amino radical) + [CH2]C1CCN(Br)C(=O)C1,361.7
C-C,[CH2]N + O=C1C[CH]CCN1Br,344.5
Br-N,NCC1CC[N]C(=O)C1 + [Br] (bromine atom),225.5

### NCC1CCN(C(=O)O)C(=O)C1

bond,radicals formed,bond dissociation enthalpy (kJ/mol)
C-O,NCC1CCN([C]=O)C(=O)C1 + [OH] (hydroxyl radical),474.0
O-H,NCC1CCN(C([O])=O)C(=O)C1 + [H] (hydrogen atom),471.2
C-N,NCC1CC[N]C(=O)C1 + O=[C]O,439.2
C-H,NCC1[CH]CN(C(=O)O)C(=O)C1 + [H] (hydrogen atom),418.0
N-H,[NH]CC1CCN(C(=O)O)C(=O)C1 + [H] (hydrogen atom),417.3
C-H,NC[C]1CCN(C(=O)O)C(=O)C1 + [H] (hydrogen atom),405.9
C-H,NCC1C[CH]N(C(=O)O)C(=O)C1 + [H] (hydrogen atom),395.5
C-H,NCC1[CH]C(=O)N(C(=O)O)CC1 + [H] (hydrogen atom),386.6
C-H,N[CH]C1CCN(C(=O)O)C(=O)C1 + [H] (hydrogen atom),385.5
C-N,[NH2] (amino radical) + [CH2]C1CCN(C(=O)O)C(=O)C1,362.2
C-C,[CH2]N + O=C(O)N1CC[CH]CC1=O,339.4

### NCC1CCN(C2CC2)C(=O)C1

bond,radicals formed,bond dissociation enthalpy (kJ/mol)
C-H,NCC1CCN(C2[CH]C2)C(=O)C1 + [H] (hydrogen atom),457.2
C-H,NCC1CCN([C]2CC2)C(=O)C1 + [H] (hydrogen atom),426.0
C-N,NCC1CC[N]C(=O)C1 + [CH]1CC1,422.0
C-H,NCC1[CH]CN(C2CC2)C(=O)C1 + [H] (hydrogen atom),419.0
N-H,[NH]CC1CCN(C2CC2)C(=O)C1 + [H] (hydrogen atom),415.7
C-H,NC[C]1CCN(C2CC2)C(=O)C1 + [H] (hydrogen atom),408.2
C-H,NCC1[CH]C(=O)N(C2CC2)CC1 + [H] (hydrogen atom),393.2
C-H,N[CH]C1CCN(C2CC2)C(=O)C1 + [H] (hydrogen atom),387.1
C-H,NCC1C[CH]N(C2CC2)C(=O)C1 + [H] (hydrogen atom),382.7
C-N,[NH2] (amino radical) + [CH2]C1CCN(C2CC2)C(=O)C1,361.7
C-C,[CH2]N + O=C1C[CH]CCN1C1CC1,343.0

### NCC1CCN(C=O)C(=O)C1

bond,radicals formed,bond dissociation enthalpy (kJ/mol)
N-H,[NH]CC1CCN(C=O)C(=O)C1 + [H] (hydrogen atom),416.6
C-N,NCC1CC[N]C(=O)C1 + [CH]=O (formyl radical),416.4
C-H,NCC1[CH]CN(C=O)C(=O)C1 + [H] (hydrogen atom),414.6
C-H,NC[C]1CCN(C=O)C(=O)C1 + [H] (hydrogen atom),409.1
C-H,NCC1CCN([C]=O)C(=O)C1 + [H] (hydrogen atom),405.9
C-H,NCC1C[CH]N(C=O)C(=O)C1 + [H] (hydrogen atom),391.7
C-H,NCC1[CH]C(=O)N(C=O)CC1 + [H] (hydrogen atom),387.9
C-H,N[CH]C1CCN(C=O)C(=O)C1 + [H] (hydrogen atom),385.8
C-N,[NH2] (amino radical) + [CH2]C1CCN(C=O)C(=O)C1,361.4
C-C,[CH2]N + O=CN1CC[CH]CC1=O,339.2